Conformers, computed (isolated molecules, atoms numbered as in the SMILES, hydrogens last, ±0.004 eV)

CC(=O)Nc1ccc(P(C)C)cn1:

conformer  shape                                                 relative energy (eV)
1          C1-C2-N4-C5 -178°; C2-N4-C5-C6 -1°; C7-C8-P9-C10 51°  0.000
2          C1-C2-N4-C5 -178°; C2-N4-C5-C6 0°; C7-C8-P9-C10 129°  0.017
3          C1-C2-N4-C5 1°; C2-N4-C5-C6 -180°; C7-C8-P9-C10 -48°  0.160
4          C1-C2-N4-C5 0°; C2-N4-C5-C6 180°; C7-C8-P9-C10 130°   0.177
5          C1-C2-N4-C5 -2°; C2-N4-C5-C6 173°; C7-C8-P9-C10 74°   0.186

CC(=O)Nc1ccc(S(N)(=O)=O)cc1:

conformer  shape                                                                       relative energy (eV)
1          C1-C2-N4-C5 177°; C2-N4-C5-C6 -174°; C7-C8-S9-N10 93°; C8-S9-N10-H21 66°    0.000
2          C1-C2-N4-C5 179°; C2-N4-C5-C6 -179°; C7-C8-S9-N10 95°; C8-S9-N10-H21 -117°  0.002
3          C1-C2-N4-C5 2°; C2-N4-C5-C6 140°; C7-C8-S9-N10 85°; C8-S9-N10-H21 -120°     0.134
4          C1-C2-N4-C5 0°; C2-N4-C5-C6 -2°; C7-C8-S9-N10 91°; C8-S9-N10-H21 -117°      0.169

CC(=O)Nc1ccc(SC[C@@H]2CCCCC[C@@H]2CO)cn1:

conformer  shape                                                                                            relative energy (eV)
1          C1-C2-N4-C5 179°; C2-N4-C5-C6 0°; C7-C8-S9-C10 113°; C8-S9-C10-C11 -60°; S9-C10-C11-C12 -60°     0.000
2          C1-C2-N4-C5 -179°; C2-N4-C5-C6 -1°; C7-C8-S9-C10 67°; C8-S9-C10-C11 -171°; S9-C10-C11-C12 -128°  0.043
3          C1-C2-N4-C5 177°; C2-N4-C5-C6 3°; C7-C8-S9-C10 15°; C8-S9-C10-C11 174°; S9-C10-C11-C12 -159°     0.062
4          C1-C2-N4-C5 -178°; C2-N4-C5-C6 -2°; C7-C8-S9-C10 0°; C8-S9-C10-C11 179°; S9-C10-C11-C12 -76°     0.068
5          C1-C2-N4-C5 -176°; C2-N4-C5-C6 -2°; C7-C8-S9-C10 100°; C8-S9-C10-C11 179°; S9-C10-C11-C12 -69°   0.104